Vibrations (calculated, isolated molecules, harmonic)

CC(=O)N[C@@H](CO)CBr, C5H10BrNO2:

Vibrational wavenumbers, cm⁻¹: 36, 55, 78, 120, 137, 165, 191, 271, 322, 426, 442, 462, 540, 566, 624, 652, 746, 838, 890, 967, 995, 1015, 1027, 1062, 1109, 1160, 1187, 1246, 1263, 1296, 1346, 1377, 1398, 1409, 1441, 1476, 1480, 1494, 1509, 1543, 1737, 3029, 3036, 3059, 3106, 3114, 3140, 3156, 3184, 3631, 3787
Zero-point energy: 408.8 kJ/mol
Entropy at 298.15 K (vibrations below 60 cm^-1 counted as 60): 437.1 J/(mol K)
Rotational constants (GHz): 1.451, 0.719, 0.599

CC(=O)N[C@@H](CO)CCCO, C7H15NO3:

Vibrational wavenumbers, cm⁻¹: 63, 78, 98, 110, 118, 144, 157, 172, 241, 268, 278, 310, 342, 429, 458, 517, 546, 610, 636, 659, 676, 814, 854, 908, 919, 960, 998, 1012, 1038, 1057, 1062, 1112, 1132, 1145, 1165, 1200, 1214, 1253, 1288, 1294, 1311, 1342, 1382, 1396, 1404, 1407, 1414, 1451, 1467, 1479, 1486, 1492, 1496, 1522, 1522, 1565, 1718, 2997, 3025, 3030, 3036, 3058, 3060, 3074, 3080, 3085, 3126, 3138, 3155, 3634, 3661, 3867
Zero-point energy: 599.4 kJ/mol
Entropy at 298.15 K (vibrations below 60 cm^-1 counted as 60): 465.9 J/(mol K)
Rotational constants (GHz): 1.102, 0.932, 0.605

CC(=O)N[C@@H](CO)COc1ccccc1, C11H15NO3:

Vibrational wavenumbers, cm⁻¹: 31, 35, 50, 62, 79, 111, 136, 160, 202, 240, 247, 265, 322, 388, 419, 476, 492, 514, 533, 550, 620, 622, 642, 657, 702, 704, 765, 829, 834, 884, 901, 939, 979, 994, 999, 1014, 1028, 1044, 1062, 1072, 1102, 1106, 1126, 1147, 1172, 1174, 1196, 1256, 1271, 1275, 1296, 1314, 1331, 1359, 1388, 1405, 1412, 1431, 1478, 1488, 1492, 1497, 1502, 1514, 1535, 1559, 1639, 1653, 1732, 3001, 3009, 3044, 3059, 3069, 3080, 3138, 3162, 3186, 3192, 3204, 3212, 3221, 3617, 3657
Zero-point energy: 659.8 kJ/mol
Entropy at 298.15 K (vibrations below 60 cm^-1 counted as 60): 515.9 J/(mol K)
Rotational constants (GHz): 1.279, 0.259, 0.223

CC(=O)NC[C@@H](Br)CO, C5H10BrNO2:

Vibrational wavenumbers, cm⁻¹: 54, 67, 86, 123, 169, 190, 233, 287, 309, 352, 458, 468, 590, 616, 635, 657, 704, 848, 897, 978, 1006, 1026, 1063, 1107, 1118, 1152, 1204, 1250, 1275, 1308, 1368, 1387, 1410, 1415, 1464, 1478, 1485, 1496, 1498, 1563, 1733, 2998, 3060, 3085, 3091, 3104, 3141, 3144, 3156, 3659, 3689
Zero-point energy: 410.6 kJ/mol
Entropy at 298.15 K (vibrations below 60 cm^-1 counted as 60): 430.8 J/(mol K)
Rotational constants (GHz): 2.653, 0.521, 0.469